Computed positions (bohr) and forces (hartree/bohr, ±0.00018), distorted molecules. Atoms in the order of the SMILES, hydrogens last

CC[C@H](Br)CC(C)=O:

Energy above the relaxed shape: 0.0108 hartree

atom  x (bohr)  y (bohr)  z (bohr)  Fx (hartree/bohr)  Fy (hartree/bohr)  Fz (hartree/bohr)
C1    -0.023    -0.714    5.446     -0.0215            0.0481             -0.0207
C2    0.619     0.378     2.811     -0.0092            -0.0572            -0.0051
C3    0.529     -1.775    0.700     0.0256             0.0533             0.0216
Br4   3.212     -4.140    1.326     0.0092             -0.0075            -0.0003
C5    0.829     -0.619    -1.882    0.0178             -0.0039            -0.0081
C6    -1.435    0.826     -2.832    0.0099             -0.0109            0.0002
C7    -1.087    2.151     -5.336    -0.0007            -0.0067            -0.0032
O8    -3.376    0.797     -1.636    -0.0110            0.0067             -0.0023
H9    0.000     0.904     6.742     0.0006             -0.0084            0.0034
H10   -1.922    -1.464    5.430     -0.0058            -0.0021            0.0000
H11   1.198     -2.123    6.039     0.0271             -0.0246            0.0108
H12   2.469     1.208     2.797     0.0085             0.0061             -0.0020
H13   -0.813    1.677     2.243     -0.0079            0.0145             -0.0015
H14   -1.112    -2.850    0.814     -0.0303            -0.0153            0.0038
H15   1.233     -2.158    -3.199    -0.0017            0.0026             -0.0059
H16   2.512     0.612     -1.972    -0.0050            -0.0042            0.0021
H17   -0.463    0.805     -6.815    -0.0015            0.0060             0.0101
H18   0.369     3.606     -5.148    -0.0034            -0.0013            -0.0015
H19   -2.884    2.945     -5.902    -0.0008            0.0048             -0.0013

C[S@](=O)[C@@H]1CC(=O)OC1=O:

Energy above the relaxed shape: 0.0770 hartree

atom  x (bohr)  y (bohr)  z (bohr)  Fx (hartree/bohr)  Fy (hartree/bohr)  Fz (hartree/bohr)
C1    -2.304    -2.715    2.690     -0.0661            0.0120             0.0165
S2    -2.713    0.444     1.142     0.0264             -0.0501            0.0443
O3    -3.519    -0.194    -1.335    -0.0463            -0.0024            -0.0687
C4    0.525     0.780     0.621     0.1078             0.0011             0.0545
C5    1.215     3.002     -1.027    0.0112             0.0464             0.0631
C6    1.818     1.852     -3.420    0.0237             0.0579             -0.1129
O7    1.966     2.833     -5.550    -0.0122            -0.0090            0.0562
O8    2.446     -0.526    -3.291    0.0214             -0.0663            0.0569
C9    2.231     -1.374    -0.652    -0.0761            -0.0140            -0.0153
O10   2.499     -3.493    0.106     0.0203             0.0339             -0.0198
H11   -1.638    -4.183    1.544     0.0199             -0.0075            -0.0287
H12   -1.198    -2.540    4.335     0.0121             0.0021             0.0219
H13   -4.263    -3.496    3.186     0.0227             0.0222             -0.0007
H14   1.558     0.947     2.527     -0.0216            0.0017             -0.0196
H15   -0.382    4.215     -1.098    -0.0139            0.0144             -0.0140
H16   2.769     4.393     -0.031    -0.0295            -0.0424            -0.0335

CC(C)(C)[C@H]1COC(=O)[C@H]1C1CCC1:

Energy above the relaxed shape: 0.0201 hartree

atom  x (bohr)  y (bohr)  z (bohr)  Fx (hartree/bohr)  Fy (hartree/bohr)  Fz (hartree/bohr)
C1    -5.057    2.858     1.676     -0.0293            0.0255             -0.0138
C2    -2.412    1.832     1.694     0.0147             -0.0151            0.0007
C3    -1.808    1.130     4.399     0.0241             -0.0230            0.0097
C4    -0.601    3.895     0.852     -0.0024            0.0163             -0.0020
C5    -2.328    -0.646    0.067     -0.0136            0.0280             0.0061
C6    -2.825    -0.246    -2.724    0.0398             0.0174             -0.0120
O7    -2.122    -2.559    -3.854    -0.0110            -0.0192            -0.0183
C8    -0.705    -3.957    -2.308    0.0170             -0.0127            -0.0024
O9    0.050     -6.028    -2.877    -0.0041            0.0065             0.0022
C10   -0.116    -2.451    0.034     0.0125             -0.0107            0.0277
C11   2.546     -1.310    -0.089    0.0084             -0.0198            -0.0183
C12   3.495     -0.106    -2.616    0.0350             -0.0001            0.0440
C13   6.197     -1.219    -1.945    -0.0498            -0.0455            -0.0425
C14   4.865     -3.185    -0.242    -0.0187            0.0022             -0.0155
H15   -5.618    3.590     -0.245    0.0039             -0.0133            0.0148
H16   -5.241    4.614     2.857     0.0041             -0.0195            -0.0037
H17   -6.464    1.436     2.321     0.0085             0.0106             -0.0046
H18   0.167     0.385     4.643     -0.0176            0.0051             -0.0051
H19   -1.930    2.720     5.641     -0.0030            0.0138             0.0065
H20   -3.089    -0.313    5.145     0.0003             0.0005             -0.0031
H21   -0.950    4.553     -1.059    -0.0034            -0.0020            -0.0048
H22   -0.839    5.590     2.037     -0.0003            -0.0069            0.0000
H23   1.367     3.387     0.928     0.0055             -0.0044            0.0029
H24   -3.898    -1.754    0.742     -0.0104            -0.0057            0.0052
H25   -1.462    1.135     -3.594    -0.0180            -0.0028            0.0121
H26   -4.708    0.152     -3.304    -0.0148            0.0052             0.0004
H27   -0.148    -3.786    1.672     -0.0010            0.0114             -0.0115
H28   2.847     -0.016    1.449     -0.0005            0.0046             0.0066
H29   2.752     -1.006    -4.212    -0.0124            -0.0119            -0.0247
H30   3.425     1.915     -2.726    -0.0048            0.0103             -0.0051
H31   7.272     -1.971    -3.538    0.0011             0.0031             0.0038
H32   7.230     -0.026    -0.877    0.0354             0.0435             0.0320
H33   4.298     -4.877    -1.319    0.0028             0.0075             0.0030
H34   5.793     -3.801    1.457     0.0023             0.0012             0.0095

C[S@](=O)[C@@H]1CC[C@@H](c2ccc(Cl)cc2)C1=O:

Energy above the relaxed shape: 0.2172 hartree

atom  x (bohr)  y (bohr)  z (bohr)  Fx (hartree/bohr)  Fy (hartree/bohr)  Fz (hartree/bohr)
C1    -3.881    1.367     6.575     0.0203             -0.0313            0.0385
S2    -5.256    1.454     3.528     -0.1086            -0.0599            0.0815
O3    -5.594    -1.240    2.785     0.0084             0.0038             -0.0117
C4    -3.087    2.838     2.053     0.1535             0.0085             -0.1371
C5    -3.561    3.140     -0.765    -0.1044            0.0654             -0.0094
C6    -1.644    2.259     -2.547    -0.0053            -0.1133            -0.0433
C7    -0.457    -0.245    -1.059    -0.0700            0.0600             -0.0115
C8    1.842     -1.376    -1.727    0.0435             0.0406             -0.0744
C9    3.468     -0.357    -3.707    -0.0856            0.0024             0.0391
C10   5.471     -1.481    -4.453    0.1223             -0.0687            -0.0311
C11   6.367     -3.776    -3.009    -0.0023            0.0509             -0.0483
Cl12  9.126     -5.209    -3.584    0.0298             -0.0075            -0.0170
C13   4.983     -4.708    -1.199    -0.0832            -0.0150            0.0937
C14   2.562     -3.327    -0.468    0.1759             -0.0302            -0.1382
C15   -0.335    0.902     1.392     -0.0409            0.0215             0.1577
O16   0.744     0.561     3.451     0.0095             -0.0063            -0.0696
H17   -3.262    3.227     7.057     -0.0012            0.0179             0.0044
H18   -1.976    0.240     6.564     -0.0428            0.0120             -0.0012
H19   -5.300    0.696     8.133     0.0267             0.0086             -0.0366
H20   -2.276    4.492     2.747     0.0075             0.0235             0.0256
H21   -5.460    2.164     -1.008    0.0243             0.0021             -0.0119
H22   -4.226    5.216     -1.280    0.0177             -0.0361            0.0123
H23   -0.041    3.302     -3.014    0.0178             0.0324             -0.0052
H24   -2.512    1.315     -4.468    0.0197             0.0333             0.0457
H25   -2.097    -1.534    -0.891    0.0068             0.0012             0.0002
H26   2.712     1.077     -4.782    -0.0116            0.0352             -0.0206
H27   6.672     -0.844    -6.168    -0.0227            -0.0112            0.0345
H28   5.423     -6.403    0.111     0.0002             0.0314             -0.0319
H29   1.700     -3.825    0.917     -0.1052            -0.0712            0.1658

COC[C@H](O)Cc1ccco1:

Energy above the relaxed shape: 0.2262 hartree

atom  x (bohr)  y (bohr)  z (bohr)  Fx (hartree/bohr)  Fy (hartree/bohr)  Fz (hartree/bohr)
C1    5.095     -1.995    -1.811    -0.0053            -0.2506            0.0318
O2    2.555     -2.718    -1.133    0.0132             0.0106             -0.0305
C3    1.997     -1.927    1.282     -0.1606            0.1832             -0.1354
C4    -0.871    -2.302    1.715     -0.0164            -0.0623            0.0040
O5    -1.164    -5.025    1.604     0.0099             -0.0247            -0.0224
C6    -2.982    -1.375    -0.421    0.2648             0.1430             0.0060
C7    -2.671    1.612     0.011     0.0283             -0.0629            -0.2164
C8    -1.911    3.516     -1.853    0.0162             -0.0769            -0.0180
C9    -1.923    5.806     -0.687    -0.0351            -0.0374            0.1110
C10   -2.714    5.329     1.933     -0.0084            -0.0247            -0.0605
O11   -3.436    2.550     1.890     -0.0294            0.1211             0.1702
H12   5.615     -3.021    -3.607    -0.0098            0.0217             0.0175
H13   6.353     -3.182    -0.169    -0.0212            0.0384             -0.0435
H14   5.409     -0.287    -1.685    0.0286             0.1749             0.0067
H15   2.242     0.410     1.533     0.0005             -0.0511            -0.0107
H16   3.058     -2.599    2.424     0.1261             -0.0963            0.1550
H17   -1.366    -2.033    3.821     0.0034             0.0139             -0.0380
H18   -0.403    -5.666    -0.009    -0.0130            0.0169             0.0297
H19   -4.504    -2.034    -0.041    -0.1897            -0.0806            0.0483
H20   -2.123    -1.880    -2.229    -0.0081            0.0013             0.0030
H21   -1.127    2.977     -3.740    -0.0112            0.0092             0.0211
H22   -1.552    7.607     -1.233    0.0144             0.0448             -0.0217
H23   -3.501    6.485     3.448     0.0025             -0.0118            -0.0074

C=CCC(=O)NCc1ccc(Cl)cc1:

Energy above the relaxed shape: 0.3279 hartree

atom  x (bohr)  y (bohr)  z (bohr)  Fx (hartree/bohr)  Fy (hartree/bohr)  Fz (hartree/bohr)
C1    5.360     2.384     4.794     -0.0348            -0.0211            -0.0091
C2    2.943     1.697     5.618     0.1743             0.0211             -0.0268
C3    0.860     2.696     4.710     -0.2004            0.0951             0.0177
C4    -1.166    0.876     3.469     -0.0667            0.1676             0.0605
O5    -3.462    1.580     3.337     0.0482             -0.0315            0.0019
N6    -0.032    -0.839    2.440     0.0791             -0.1570            -0.1416
C7    -1.550    -2.574    0.431     0.0453             -0.0538            0.1342
C8    -1.879    -1.901    -2.054    0.0595             0.0428             -0.0985
C9    -2.964    0.393     -2.733    0.1680             -0.1900            -0.2278
C10   -2.899    1.094     -5.504    0.0835             -0.1188            0.0696
C11   -1.449    -0.043    -7.356    0.0178             -0.1217            0.2299
Cl12  -1.409    0.553     -10.088   0.0030             0.0520             -0.2008
C13   0.067     -2.680    -6.482    -0.1365            0.1783             0.1717
C14   -0.145    -3.239    -3.888    -0.0390            0.0392             -0.0405
H15   5.484     3.838     3.097     0.0060             -0.0363            0.0408
H16   6.882     1.099     5.560     -0.0077            0.0310             -0.0141
H17   2.727     0.607     7.136     0.0009             -0.0545            0.0565
H18   -0.471    3.459     6.562     0.0329             -0.0192            -0.0441
H19   0.836     4.488     3.631     0.0106             -0.0154            -0.0048
H20   2.028     -1.016    2.124     -0.0610            0.0162             0.0210
H21   -3.340    -2.709    1.345     -0.0123            -0.0065            0.0130
H22   -0.361    -4.400    0.818     -0.0311            0.0267             -0.0171
H23   -3.956    1.338     -1.832    -0.1620            0.1572             0.1645
H24   -3.817    2.615     -5.623    -0.0728            0.1231             -0.0356
H25   0.762     -3.627    -7.749    0.0840             -0.1015            -0.1334
H26   0.810     -4.843    -3.239    0.0111             -0.0232            0.0131